**Tautomeric equilibria, computed (isolated molecules, 298.15 K, ±2 kJ/mol)**

tautomer A: tautomer B, ΔH (A to B) (kJ/mol), ΔG (A to B) (kJ/mol), B at equilibrium (%)
- CC(=O)CC(=O)NCCN: CC(=O)C=C(O)NCCN, 14, 17, <1
- CC(=O)CC(=O)NCCN: C=C(O)CC(O)=NCCN, 85, 91, <1
- CC(=O)CC(=O)NCCN: CC(O)=CC(O)=NCCN, 59, 62, <1
- CC(=O)CC(=O)NCCN: CC(=O)CC(O)=NCCN, 52, 53, <1
- O=CCNC(=O)NCC(F)(F)F: O=CCNC(O)=NCC(F)(F)F, 68, 70, <1
- O=CCNC(=O)NCC(F)(F)F: O=CCN=C(O)NCC(F)(F)F, 69, 71, <1
- O=CCNC(=O)NCC(F)(F)F: OC=CN=C(O)NCC(F)(F)F, 81, 82, <1
- O=CCNC(=O)NCC(F)(F)F: OC=CNC(O)=NCC(F)(F)F, 95, 97, <1